Calculated electron affinities of radicals (gas phase, 298.15 K, ±0.02 eV):

{"radical": "N#C[CH]OC(=O)CCc1ccccc1", "anion": "N#C[CH-]OC(=O)CCc1ccccc1", "electron_affinity_ev": 1.818}
{"radical": "N#C[CH]OC(=O)CCO", "anion": "N#C[CH-]OC(=O)CCO", "electron_affinity_ev": 1.958}
{"radical": "N#C[CH]OC(=O)CCl", "anion": "N#C[CH-]OC(=O)CCl", "electron_affinity_ev": 2.104}
{"radical": "N#CCOC(=O)[CH]Cc1ccccc1", "anion": "N#CCOC(=O)[CH-]Cc1ccccc1", "electron_affinity_ev": 2.369}
{"radical": "N#CCOC(=O)[CH]Cl", "anion": "N#CCOC(=O)[CH-]Cl", "electron_affinity_ev": 2.467}
{"radical": "N#CCOC(=O)[CH]CO", "anion": "N#CCOC(=O)[CH-]CO", "electron_affinity_ev": 2.515}
{"radical": "N#CCOC(=O)CC[O]", "anion": "N#CCOC(=O)CC[O-]", "electron_affinity_ev": 2.790}